# Enthalpies of homolysis of CC(=O)CCC=O (calculated, gas phase, 298.15 K, ±1.8 kJ/mol)

bond: radicals formed | enthalpy of homolysis (kJ/mol)
C-C: [CH2]C(C)=O + [CH2]C=O | 330.5
C-C: acetyl radical (C[C]=O) + [CH2]CC=O | 355.7
C-C: [CH2]CC(C)=O + formyl radical ([CH]=O) | 356.4
C-C: methyl radical ([CH3]) + O=[C]CCC=O | 360.0
C-H: CC(=O)CC[C]=O + hydrogen atom ([H]) | 377.7
C-H: CC(=O)C[CH]C=O + hydrogen atom ([H]) | 386.2
C-H: CC(=O)[CH]CC=O + hydrogen atom ([H]) | 391.8
C-H: [CH2]C(=O)CCC=O + hydrogen atom ([H]) | 404.9